# Bond lengths and angles of C#CO[C@@](F)(CC)N1C[C@@H](OCC(F)F)C[C@@H]1F, computed (isolated molecules, atoms numbered as in the SMILES, hydrogens last)

| bond | length (Å) |
| --- | --- |
| C1#C2 | 1.201 |
| C2-O3 | 1.307 |
| O3-C4 | 1.423 |
| C4-F5 | 1.383 |
| C4-C6 | 1.513 |
| C6-C7 | 1.519 |
| C4-N8 | 1.411 |
| N8-C9 | 1.463 |
| C9-C10 | 1.532 |
| C10-O11 | 1.418 |
| O11-C12 | 1.404 |
| C12-C13 | 1.505 |
| C13-F14 | 1.358 |
| C13-F15 | 1.354 |
| C10-C16 | 1.539 |
| C16-C17 | 1.512 |
| C17-F18 | 1.405 |
| C17-N8 | 1.422 |

| angle | value (degrees) |
| --- | --- |
| C1-C2-O3 | 176.6 |
| C2-O3-C4 | 115.8 |
| O3-C4-F5 | 106.5 |
| O3-C4-C6 | 112.4 |
| O3-C4-N8 | 104.8 |
| F5-C4-C6 | 107.2 |
| F5-C4-N8 | 111.9 |
| C6-C4-N8 | 113.8 |
| C4-C6-C7 | 113.1 |
| C4-N8-C9 | 117.6 |
| C4-N8-C17 | 120.6 |
| C9-N8-C17 | 108.5 |
| N8-C9-C10 | 104.0 |
| C9-C10-O11 | 108.0 |